# Bond lengths and angles of OCC/C(=C\[C@@]12CCCC[C@@H]1C2)C1CCCC1, calculated (gas phase, atoms numbered as in the SMILES, hydrogens last)

bond: length (Å)
- O1-C2: 1.416
- C2-C3: 1.527
- C3-C4: 1.508
- C4=C5: 1.343
- C5-C6: 1.493
- C6-C7: 1.532
- C7-C8: 1.527
- C8-C9: 1.521
- C9-C10: 1.525
- C10-C11: 1.510
- C11-C12: 1.500
- C4-C13: 1.513
- C13-C14: 1.542
- C14-C15: 1.528
- C15-C16: 1.541
- C16-C17: 1.548
- C11-C6: 1.517
- C17-C13: 1.535
- C12-C6: 1.510

angle: value (degrees)
- O1-C2-C3: 112.1
- C2-C3-C4: 111.4
- C3-C4-C5: 123.2
- C3-C4-C13: 114.4
- C5-C4-C13: 122.4
- C4-C5-C6: 127.7
- C5-C6-C7: 115.7
- C5-C6-C11: 115.6
- C5-C6-C12: 118.0
- C7-C6-C11: 118.2
- C7-C6-C12: 118.2
- C11-C6-C12: 59.4
- C6-C7-C8: 114.3
- C7-C8-C9: 111.9